Geometry and vibrations, computed (isolated molecules, Å, at the energy minimum)

N#C/C=N/OC(=O)Cc1ccc([N+](=O)[O-])cc1, C10H7N3O4

24
C10H7N3O4
C -3.3178 -1.1137 0.1201
H 2.4756 1.7873 1.7025
H -0.9997 0.3073 -2.3298
O 3.6722 -1.8795 1.9327
C -3.2296 -2.5381 0.0147
H -0.2416 1.9121 -2.3319
N -3.1923 -3.6931 -0.0435
O -1.9747 2.9316 -0.8315
O 3.8671 0.1344 2.7080
H 0.7281 2.5771 0.1114
C 1.0134 1.5336 0.1334
C 2.3345 -0.2358 1.0274
H 2.0425 -2.1924 0.2202
C 1.7414 -1.1577 0.1807
C -1.8000 1.7606 -0.9648
H -4.0765 -0.6661 0.7510
O -2.7133 0.9258 -0.3363
C -0.6514 1.1235 -1.7046
C 0.7634 -0.7138 -0.6995
C 0.3977 0.6300 -0.7341
N 3.3707 -0.6959 1.9615
H 0.2784 -1.4184 -1.3601
C 1.9872 1.1062 1.0240
N -2.4752 -0.4251 -0.5514

Harmonic vibrations (cm^-1): 17, 28, 55, 60, 79, 95, 115, 146, 203, 223, 256, 302, 321, 370, 404, 417, 467, 492, 496, 528, 540, 594, 639, 660, 691, 735, 762, 835, 846, 854, 873, 896, 933, 954, 988, 1000, 1021, 1037, 1058, 1121, 1134, 1146, 1200, 1222, 1264, 1317, 1340, 1345, 1354, 1386, 1450, 1478, 1536, 1588, 1635, 1650, 1657, 1851, 2290, 3091, 3157, 3172, 3186, 3197, 3235, 3236
Zero-point energy: 432.0 kJ/mol
Entropy at 298.15 K (vibrations below 60 cm^-1 counted as 60): 524.9 J/(mol K)
Rotational constants (GHz): 0.644, 0.277, 0.211

N#C/C=N\OC(=O)Cc1ccc([N+](=O)[O-])cc1, C10H7N3O4

24
C10H7N3O4
N 3.5817 -1.4981 -1.0375
C 0.2212 0.1095 -1.0631
C -1.6432 1.3509 1.3384
H 1.1672 -1.5032 -2.1416
C 1.5962 1.2005 0.5882
N -3.1381 -0.3971 1.6098
O 4.6265 -1.3557 -0.4201
C -3.6510 -1.4010 1.0032
H -0.4061 2.9292 0.7105
C 2.4675 -0.6011 -0.7036
N -3.1997 -1.9922 -1.4811
C 2.6543 0.3563 0.2799
O -2.3397 0.3207 0.7265
H 1.7191 1.9541 1.3539
H -1.3782 2.2078 -0.5877
H 3.6054 0.4291 0.7824
C -3.4014 -1.7221 -0.3739
H -0.7253 0.0059 -1.5757
C 1.2679 -0.7428 -1.3837
O -1.7244 1.6311 2.4895
C -0.7697 1.9959 0.2904
H -4.3026 -2.0333 1.5859
O 3.3944 -2.3311 -1.9113
C 0.3779 1.0868 -0.0795

Harmonic vibrations (cm^-1): 15, 24, 37, 50, 56, 85, 108, 154, 193, 234, 287, 297, 324, 367, 374, 418, 424, 494, 528, 576, 600, 640, 654, 691, 693, 737, 779, 835, 853, 871, 875, 883, 907, 963, 984, 988, 999, 1027, 1036, 1107, 1131, 1134, 1200, 1223, 1246, 1323, 1330, 1336, 1346, 1387, 1450, 1481, 1536, 1588, 1638, 1650, 1657, 1867, 2281, 3080, 3149, 3191, 3194, 3228, 3236, 3236
Zero-point energy: 432.4 kJ/mol
Entropy at 298.15 K (vibrations below 60 cm^-1 counted as 60): 526.3 J/(mol K)
Rotational constants (GHz): 0.772, 0.260, 0.212

CC(=O)CSCCc1ccccc1, C11H14OS

27
C11H14OS
C 2.3992 -2.9589 1.7152
C 1.4296 -2.6358 -0.6452
H 1.7916 -3.6451 -0.8380
C -0.8138 -1.1174 0.0281
C -0.3123 3.2774 0.4563
C -2.1918 1.8329 -0.9879
H 3.2361 -3.5998 1.4330
H 0.4244 3.8374 1.0153
C -0.6319 -0.1486 -1.1377
H 1.6100 -2.0071 -1.5132
H -2.9244 1.2728 -1.5558
C 2.0889 -2.0323 0.5724
H -1.7786 4.8473 0.5069
C -1.5501 3.8460 0.1703
H 0.4028 -0.1865 -1.4781
H -1.8650 -1.1787 0.3121
H -1.2688 -0.4557 -1.9676
C -0.0171 1.9914 0.0204
C -2.4898 3.1209 -0.5527
C -0.9543 1.2570 -0.7093
H 1.5451 -3.6021 1.9210
H 0.9459 1.5471 0.2418
O 2.3167 -0.8409 0.6168
H 2.6660 -2.3849 2.5969
S -0.3478 -2.8270 -0.3373
H -3.4522 3.5573 -0.7812
H -0.2586 -0.7669 0.8976

Harmonic vibrations (cm^-1): 29, 34, 39, 72, 91, 117, 146, 171, 237, 272, 315, 348, 385, 411, 502, 513, 564, 576, 628, 708, 718, 745, 749, 782, 810, 842, 864, 888, 934, 976, 991, 1007, 1016, 1018, 1040, 1050, 1052, 1098, 1147, 1165, 1176, 1200, 1228, 1238, 1264, 1280, 1307, 1338, 1360, 1367, 1396, 1462, 1466, 1476, 1488, 1489, 1494, 1533, 1632, 1654, 1758, 3044, 3052, 3060, 3072, 3099, 3118, 3119, 3140, 3166, 3167, 3168, 3184, 3194, 3206
Zero-point energy: 588.8 kJ/mol
Entropy at 298.15 K (vibrations below 60 cm^-1 counted as 60): 490.1 J/(mol K)
Rotational constants (GHz): 1.451, 0.348, 0.297

COC(=O)/C=N/C(=O)CC(C)(C)C, C9H15NO3

28
C9H15NO3
H 0.4765 2.3259 -1.0976
H -3.0313 -0.1364 -0.8749
O 1.4348 0.0415 -1.9800
H 0.8904 -3.6332 3.6134
C 1.8494 -3.2391 3.3002
H 2.3350 -2.7081 4.1143
H -1.9583 -0.0532 0.5286
H -2.4506 1.0912 -2.9924
H 2.5016 -4.0362 2.9540
H -1.4502 -0.9165 -0.9204
O 1.5582 -2.3359 2.2254
N 1.1229 -0.5959 0.2012
O 3.7649 -1.9179 2.0765
C 0.0464 1.4506 -0.6090
C 2.3114 -0.8074 0.5859
H -3.2465 2.3686 -0.9825
H 3.1872 -0.3376 0.1384
C 2.6290 -1.7452 1.7084
C -1.3995 1.2518 -1.1178
C -1.9913 -0.0407 -0.5613
C 0.9483 0.2828 -0.9013
H -1.8008 3.3811 -0.9835
H 0.0232 1.6198 0.4684
C -2.2197 2.4407 -0.6228
C -1.4253 1.2196 -2.6434
H -2.2437 2.4725 0.4673
H -0.8217 0.4042 -3.0378
H -1.0402 2.1528 -3.0570

Harmonic vibrations (cm^-1): 24, 29, 45, 92, 99, 123, 157, 175, 207, 224, 233, 271, 280, 297, 308, 332, 383, 393, 423, 437, 516, 588, 673, 723, 762, 838, 874, 900, 919, 945, 954, 958, 967, 1001, 1056, 1064, 1079, 1135, 1185, 1222, 1225, 1255, 1274, 1319, 1343, 1350, 1367, 1404, 1411, 1436, 1476, 1482, 1486, 1489, 1492, 1498, 1506, 1512, 1515, 1522, 1700, 1766, 1784, 3024, 3029, 3033, 3048, 3068, 3101, 3102, 3102, 3105, 3108, 3110, 3111, 3127, 3152, 3188
Zero-point energy: 615.5 kJ/mol
Entropy at 298.15 K (vibrations below 60 cm^-1 counted as 60): 512.9 J/(mol K)
Rotational constants (GHz): 1.648, 0.336, 0.305

Fc1ccc(N2CC2)cc1, C8H8FN

18
C8H8FN
C 0.2921 0.8186 -2.4599
H -1.8381 0.8051 -2.6042
H -1.6357 -1.1686 2.7971
H -2.1158 -0.2935 -0.3823
H -1.4461 0.4809 2.0195
C 0.4677 -0.5252 2.4134
H 1.0012 0.4091 2.2921
C -0.9823 0.5458 -1.9991
F 0.4394 1.4077 -3.6609
C 1.2620 -0.1005 -0.4836
C -0.0105 -0.3899 0.0069
H 2.1304 -0.3605 0.1053
H 0.9191 -1.2443 3.0801
C -1.0077 -0.4818 2.2498
C 1.4196 0.5068 -1.7237
C -1.1291 -0.0620 -0.7585
N -0.1643 -1.0846 1.2262
H 2.3980 0.7368 -2.1180

Harmonic vibrations (cm^-1): 66, 105, 190, 246, 381, 388, 425, 454, 498, 544, 644, 671, 724, 819, 820, 838, 856, 922, 932, 948, 966, 1030, 1043, 1111, 1118, 1137, 1165, 1169, 1184, 1203, 1261, 1313, 1318, 1372, 1446, 1494, 1525, 1550, 1644, 1661, 3121, 3125, 3192, 3193, 3216, 3216, 3217, 3227
Zero-point energy: 375.0 kJ/mol
Entropy at 298.15 K (vibrations below 60 cm^-1 counted as 60): 374.3 J/(mol K)
Rotational constants (GHz): 4.171, 0.777, 0.679